# Enthalpies of isomers (computed, isolated molecules, 298.15 K)

## C11H12O2 (±0.02 eV)

isomer	enthalpy above the lowest of these (eV)
Cc1ccc([C@H]2C[C@@H]2C(=O)O)cc1	0.000
CCc1cc2ccc(OC)cc2o1	0.554
CC(=O)Oc1ccc(C2CC2)cc1	0.594
COc1ccc(/C=C/CC=O)cc1	1.255
C=C/C=C(\CC)C(=O)c1ccco1	1.700
COc1ccc(/C=C/[C@H]2CO2)cc1	2.172

## C7H9N3 (±0.009 eV)

isomer	enthalpy above the lowest of these (eV)
CN/C=C/c1ccnnc1	0.000
CN/C=C\c1ccnnc1	0.090